# Computed conformers (isolated molecules, atoms numbered as in the SMILES, hydrogens last, machine-learned potential, ±0.1 kcal/mol)

## CS(=O)(=O)[C@@H]1CCC[C@H](OC(F)(F)F)C[C@@]1(NN)C(=O)O

conformer: shape | relative energy (kcal/mol)
1: C1-S2-C5-C6 -74°; C8-C9-O10-C11 106°; C9-O10-C11-F12 -178°; C15-C16-N17-N18 -58°; C16-N17-N18-H36 -95°; hydrogen bond N17-H···O3 2.18 Å; hydrogen bond N18-H···O4 2.22 Å | 0.00
2: C1-S2-C5-C6 45°; C8-C9-O10-C11 140°; C9-O10-C11-F12 177°; C15-C16-N17-N18 42°; C16-N17-N18-H36 87°; hydrogen bond N17-H···O3 2.21 Å | 0.42
3: C1-S2-C5-C6 -89°; C8-C9-O10-C11 139°; C9-O10-C11-F12 -63°; C15-C16-N17-N18 45°; C16-N17-N18-H36 87°; hydrogen bond N17-H···O4 2.24 Å | 0.65
4: C1-S2-C5-C6 -166°; C8-C9-O10-C11 112°; C9-O10-C11-F12 -58°; C15-C16-N17-N18 57°; C16-N17-N18-H36 -153°; hydrogen bond N17-H···O3 2.10 Å | 1.82
5: C1-S2-C5-C6 45°; C8-C9-O10-C11 66°; C9-O10-C11-F12 156°; C15-C16-N17-N18 45°; C16-N17-N18-H36 41°; hydrogen bond N17-H···O4 2.22 Å | 3.07

## CN(CCCl)N=O

1: C1-N2-C3-C4 105°; N2-C3-C4-Cl5 -66°; C1-N2-N6-O7 179° | 0.00
2: C1-N2-C3-C4 87°; N2-C3-C4-Cl5 -67°; C1-N2-N6-O7 0° | 0.84
3: C1-N2-C3-C4 98°; N2-C3-C4-Cl5 -177°; C1-N2-N6-O7 -178° | 0.97
4: C1-N2-C3-C4 73°; N2-C3-C4-Cl5 -177°; C1-N2-N6-O7 1° | 1.09
5: C1-N2-C3-C4 60°; N2-C3-C4-Cl5 60°; C1-N2-N6-O7 2° | 1.38

## C#CCOC(=O)[C@@H](N)OC(C)=O

1: C2-C3-O4-C5 178°; C3-O4-C5-O6 -1°; O4-C5-C7-N8 98°; C5-C7-N8-H17 -176°; C5-C7-O9-C10 60° | 0.00
2: C2-C3-O4-C5 80°; C3-O4-C5-O6 0°; O4-C5-C7-N8 97°; C5-C7-N8-H17 61°; C5-C7-O9-C10 61° | 0.07
3: C2-C3-O4-C5 180°; C3-O4-C5-O6 -5°; O4-C5-C7-N8 -170°; C5-C7-N8-H17 54°; C5-C7-O9-C10 -53° | 0.74
4: C2-C3-O4-C5 176°; C3-O4-C5-O6 4°; O4-C5-C7-N8 -83°; C5-C7-N8-H17 -172°; C5-C7-O9-C10 56° | 1.06
5: C2-C3-O4-C5 81°; C3-O4-C5-O6 1°; O4-C5-C7-N8 90°; C5-C7-N8-H17 46°; C5-C7-O9-C10 63° | 1.78